# Computed heats of reaction (gas phase, 298.15 K, from a machine-learned potential, ±3 kJ/mol)

reaction	heat of reaction (kJ/mol)
NC(=O)C1=CCC1 + C -> CC1=CCC1 + NC=O	30.3
CC1CC(C=NO)N1 + ClCl -> CC1NC(C=NO)C1Cl + Cl	-126.9
Cc1nc(CN)c[nH]1 + ClCl -> NCc1c[nH]c(CCl)n1 + Cl	-111.1